## Electron affinities of radicals (calculated, isolated molecules, 298.15 K, from a machine-learned potential, ±0.5 kcal/mol)

radical	anion	electron affinity (kcal/mol)
[C]#Cc1cccc(C=CCS)c1	[C-]#Cc1cccc(C=CCS)c1	76.3
C#Cc1cccc(C=CC[S])c1	C#Cc1cccc(C=CC[S-])c1	55.5
[C]#Cc1cccc(C=CC[N+](=O)[O-])c1	[C-]#Cc1cccc(C=CC[N+](=O)[O-])c1	79.9